# Bond lengths and angles of O/N=C\[C@H]1CCCC[C@@H]1C(F)F, computed (isolated molecules, atoms numbered as in the SMILES, hydrogens last)

{"bond": "O1-N2", "length_angstrom": 1.404}
{"bond": "N2=C3", "length_angstrom": 1.276}
{"bond": "C3-C4", "length_angstrom": 1.500}
{"bond": "C4-C5", "length_angstrom": 1.532}
{"bond": "C5-C6", "length_angstrom": 1.522}
{"bond": "C6-C7", "length_angstrom": 1.523}
{"bond": "C7-C8", "length_angstrom": 1.523}
{"bond": "C8-C9", "length_angstrom": 1.528}
{"bond": "C9-C10", "length_angstrom": 1.513}
{"bond": "C10-F11", "length_angstrom": 1.364}
{"bond": "C10-F12", "length_angstrom": 1.360}
{"bond": "C9-C4", "length_angstrom": 1.540}
{"bond": "O1-H13", "length_angstrom": 0.960}
{"bond": "C3-H14", "length_angstrom": 1.085}
{"bond": "C4-H15", "length_angstrom": 1.091}
{"bond": "C5-H16", "length_angstrom": 1.095}
{"bond": "C5-H17", "length_angstrom": 1.091}
{"bond": "C6-H18", "length_angstrom": 1.094}
{"bond": "C6-H19", "length_angstrom": 1.091}
{"bond": "C7-H20", "length_angstrom": 1.090}
{"bond": "C7-H21", "length_angstrom": 1.094}
{"bond": "C8-H22", "length_angstrom": 1.092}
{"bond": "C8-H23", "length_angstrom": 1.090}
{"bond": "C9-H24", "length_angstrom": 1.096}
{"bond": "C10-H25", "length_angstrom": 1.089}

{"angle": "O1-N2-C3", "value_degrees": 111.5}
{"angle": "N2-C3-C4", "value_degrees": 128.5}
{"angle": "C3-C4-C5", "value_degrees": 108.7}
{"angle": "C3-C4-C9", "value_degrees": 110.6}
{"angle": "C5-C4-C9", "value_degrees": 110.5}
{"angle": "C4-C5-C6", "value_degrees": 112.2}
{"angle": "C5-C6-C7", "value_degrees": 110.6}
{"angle": "C6-C7-C8", "value_degrees": 110.5}
{"angle": "C7-C8-C9", "value_degrees": 111.5}
{"angle": "C8-C9-C10", "value_degrees": 110.9}
{"angle": "C8-C9-C4", "value_degrees": 111.7}
{"angle": "C10-C9-C4", "value_degrees": 111.1}
{"angle": "C9-C10-F11", "value_degrees": 109.7}
{"angle": "C9-C10-F12", "value_degrees": 110.7}